Geometry and vibrations, computed (gas phase, Å, at the energy minimum):

**COCOC(=O)[C@@H](O)Cn1ncc(CN)n1, C8H14N4O4**

30
COCOC(=O)[C@@H](O)Cn1ncc(CN)n1
H -0.7000 -0.5314 -2.5290
H -4.8997 -1.6382 1.0179
H 0.5628 2.3616 -0.8313
C -4.5852 -0.6222 1.2699
N 1.9720 0.7014 -1.0921
C 2.7414 -0.0602 -0.3135
C 2.2075 -1.3543 -0.3093
H -2.6848 -2.1390 0.5652
H -1.8986 1.4774 -1.8513
C -2.3436 -1.1885 0.9774
C -0.9406 1.2952 -1.3663
H 4.7843 0.2752 2.2491
H 4.8408 0.1571 -0.0967
O -3.2771 -0.6260 1.8173
O -2.1083 -0.3737 -0.1833
H -4.6374 0.0017 0.3775
O -0.5899 0.8396 0.9771
H 3.1579 0.2987 2.2847
N 1.1209 -1.3754 -1.0811
N 3.9562 -0.0463 1.7668
H -5.2421 -0.2187 2.0328
N 1.0395 -0.1345 -1.5401
C 3.9290 0.4838 0.4049
O -0.3152 2.5299 -1.1971
H 2.5485 -2.2330 0.2060
H 3.8933 1.5746 0.3382
H 0.1977 0.8886 -3.1396
C -0.1245 0.3467 -2.2535
H -1.4181 -1.2897 1.5332
C -1.1868 0.5996 -0.0338

Vibrational wavenumbers, cm⁻¹: 20, 29, 36, 43, 75, 80, 96, 120, 148, 181, 211, 231, 237, 284, 307, 345, 359, 400, 431, 463, 476, 514, 621, 644, 674, 691, 721, 736, 820, 861, 876, 911, 931, 968, 974, 1002, 1011, 1032, 1046, 1087, 1123, 1134, 1179, 1186, 1186, 1191, 1218, 1222, 1255, 1282, 1301, 1346, 1350, 1353, 1377, 1396, 1414, 1440, 1445, 1458, 1461, 1475, 1480, 1501, 1510, 1517, 1520, 1571, 1662, 1823, 3018, 3019, 3059, 3072, 3092, 3092, 3100, 3159, 3168, 3168, 3287, 3503, 3593, 3738
Zero-point energy: 640.8 kJ/mol
Entropy at 298.15 K (vibrations below 60 cm^-1 counted as 60): 549.5 J/(mol K)
Rotational constants (GHz): 0.862, 0.312, 0.278

**CC(=O)CCCC[N+](=O)[O-], C6H11NO3**

21
CC(=O)CCCC[N+](=O)[O-]
H 0.2857 -0.8041 -2.1442
N -2.4373 2.0472 0.8723
O -3.3202 1.2074 0.9617
H -0.4836 2.5769 1.3249
H -1.3472 1.6613 2.5907
C -1.1291 1.7288 1.5278
H -0.3347 -1.6628 -0.7634
C -0.3025 0.4908 -0.5127
C 0.2804 -0.8050 -1.0509
H 0.3543 0.2255 1.5187
O 2.3295 -0.2670 0.0526
C 2.3055 -2.3822 -1.0376
H -1.2317 0.7052 -1.0445
H 3.3311 -2.4507 -0.6902
H 1.7210 -3.2097 -0.6346
H 0.3886 1.3086 -0.7223
C 1.7039 -1.0703 -0.6046
O -2.5386 3.1135 0.2860
C -0.5736 0.4281 0.9850
H 2.2744 -2.4662 -2.1240
H -1.2761 -0.3755 1.2093

Vibrational wavenumbers, cm⁻¹: 25, 34, 36, 75, 97, 119, 235, 242, 283, 358, 456, 466, 501, 608, 627, 694, 750, 801, 833, 895, 911, 963, 1005, 1034, 1047, 1118, 1134, 1190, 1208, 1254, 1267, 1334, 1350, 1375, 1389, 1409, 1412, 1425, 1457, 1475, 1482, 1486, 1487, 1495, 1611, 1773, 3028, 3043, 3046, 3061, 3067, 3089, 3098, 3115, 3118, 3165, 3171
Zero-point energy: 455.9 kJ/mol
Entropy at 298.15 K (vibrations below 60 cm^-1 counted as 60): 445.4 J/(mol K)
Rotational constants (GHz): 3.667, 0.516, 0.500

**FCC/N=C/Cc1ccccc1, C10H12FN**

24
FCC/N=C/Cc1ccccc1
H 0.9505 1.1574 -3.1064
C 0.1723 -1.4802 -0.3703
H 0.1609 -0.9356 -2.4223
C -0.0500 0.8290 -1.2400
N -0.6048 -2.2009 0.3258
H -0.9687 0.8186 0.7007
H -0.5311 3.2062 1.1348
C 0.6224 1.6078 -2.1784
F -0.2472 -1.1521 2.9718
C 0.8747 2.9544 -1.9344
H -1.4006 -0.8121 -1.6045
H -0.2512 -3.0718 3.5611
H 1.2462 -1.4218 -0.1555
H 1.0809 -2.8139 1.4703
H 1.3984 3.5459 -2.6721
C 0.4572 3.5354 -0.7434
C -0.2099 2.7632 0.2026
C -0.3313 -0.6331 -1.4957
H 0.6545 4.5802 -0.5504
C -0.0088 -2.9295 1.4274
H -1.7003 -2.5063 2.6828
H -0.2411 -3.9900 1.3100
C -0.6135 -2.4695 2.7291
C -0.4595 1.4187 -0.0427

Vibrational wavenumbers, cm⁻¹: 22, 27, 57, 79, 159, 207, 239, 306, 325, 378, 410, 460, 523, 558, 589, 628, 711, 758, 811, 860, 862, 890, 928, 955, 987, 990, 1007, 1019, 1051, 1068, 1098, 1104, 1114, 1150, 1173, 1202, 1222, 1225, 1260, 1292, 1304, 1338, 1366, 1378, 1405, 1430, 1474, 1485, 1489, 1509, 1534, 1633, 1654, 1728, 2995, 3010, 3045, 3064, 3076, 3104, 3128, 3171, 3176, 3187, 3196, 3208
Zero-point energy: 525.1 kJ/mol
Entropy at 298.15 K (vibrations below 60 cm^-1 counted as 60): 444.5 J/(mol K)
Rotational constants (GHz): 1.887, 0.463, 0.387

**FCC/N=C\Cc1ccccc1, C10H12FN**

24
FCC/N=C\Cc1ccccc1
H 1.5873 0.3471 -1.4796
H 1.8864 3.0987 2.7270
F -2.0816 -1.4354 -1.1563
H 0.2271 -3.2388 -2.6501
N 0.6468 -1.2765 -2.1769
C -0.7867 1.0828 0.8055
C -0.1045 -2.4931 -1.9263
H 2.4644 0.9168 1.7294
C 0.5048 0.5687 0.9322
H -2.1339 -3.1828 -2.1437
C -1.5732 -2.2497 -2.1654
C 1.4602 1.3077 1.6254
H -0.4095 3.9957 2.5005
C 0.8597 -0.7444 0.2822
H 0.0324 -2.9146 -0.9275
H 1.8022 -1.1099 0.6977
C -1.1140 2.3099 1.3693
H -1.7311 -1.7355 -3.1114
C -0.1538 3.0414 2.0624
C 1.0408 -0.5555 -1.2072
H -1.5313 0.5162 0.2617
H -2.1184 2.6962 1.2674
H 0.0910 -1.4829 0.4943
C 1.1349 2.5379 2.1894

Vibrational wavenumbers, cm⁻¹: 23, 42, 57, 85, 132, 224, 269, 296, 327, 407, 411, 500, 530, 559, 628, 640, 713, 762, 801, 843, 863, 874, 907, 933, 984, 992, 1008, 1019, 1051, 1056, 1075, 1086, 1104, 1140, 1172, 1201, 1206, 1231, 1257, 1293, 1314, 1333, 1366, 1378, 1419, 1424, 1471, 1488, 1506, 1510, 1534, 1634, 1654, 1713, 3034, 3042, 3068, 3086, 3091, 3129, 3133, 3170, 3180, 3189, 3197, 3208
Zero-point energy: 526.2 kJ/mol
Entropy at 298.15 K (vibrations below 60 cm^-1 counted as 60): 442.0 J/(mol K)
Rotational constants (GHz): 2.060, 0.491, 0.420

**CC(=O)[C@@H]1C(=O)NC(=O)[C@H]1CF, C7H8FNO3**

20
CC(=O)[C@@H]1C(=O)NC(=O)[C@H]1CF
C -0.7148 -0.0981 1.4142
C -0.0274 1.0341 -0.6150
H 1.0677 2.6550 -1.4970
H -0.2350 -2.8631 1.0260
H 1.1649 -0.4016 0.5105
H -1.7316 1.5745 2.1694
H 1.1843 -2.9282 -0.0063
F 2.1301 1.7957 -0.0206
O -0.9450 -0.9195 2.2640
H 1.7435 1.0380 -1.8408
C 0.1398 -0.2700 0.1564
N -1.1775 1.2005 1.4154
O -1.0202 3.1255 0.1663
O -0.8660 -1.4183 -1.6732
C -0.2761 -1.5198 -0.6227
C 1.2570 1.6627 -1.0936
H -0.3392 -3.6469 -0.5843
C 0.0971 -2.8356 -0.0111
H -0.6690 0.8567 -1.4822
C -0.7828 1.9581 0.3247

Vibrational wavenumbers, cm⁻¹: 32, 58, 96, 131, 137, 147, 172, 253, 263, 334, 397, 506, 526, 567, 584, 624, 644, 660, 683, 761, 840, 881, 934, 960, 992, 1041, 1069, 1106, 1156, 1190, 1200, 1234, 1242, 1290, 1339, 1354, 1379, 1386, 1403, 1421, 1475, 1485, 1514, 1778, 1802, 1847, 3044, 3060, 3069, 3076, 3119, 3138, 3171, 3620
Zero-point energy: 395.9 kJ/mol
Entropy at 298.15 K (vibrations below 60 cm^-1 counted as 60): 444.1 J/(mol K)
Rotational constants (GHz): 1.271, 0.771, 0.630